Reaction energies (computed, gas phase, 298.15 K, ±4 kJ/mol)

reaction: type, reaction enthalpy (kJ/mol)
- c1ccc(-c2coc(-c3ccccc3)n2)cc1 + ClCl (chlorine) -> Clc1cccc(-c2coc(-c3ccccc3)n2)c1 + Cl (hydrogen chloride): chlorination of the aromatic ring, -123.3
- c1ccc(-c2cocn2)cc1 + ClCl (chlorine) -> Clc1ccc(-c2cocn2)cc1 + Cl (hydrogen chloride): chlorination of the aromatic ring, -123.1